## Vibrations of CN(C)C(=O)c1nnnc(C#Cc2nnc(NO)s2)c1C#CCl, C12H8ClN7O2S, calculated (gas phase, harmonic)

Harmonic vibrations (cm^-1): 14, 16, 19, 24, 44, 52, 69, 79, 83, 98, 101, 122, 133, 178, 187, 202, 219, 240, 258, 281, 303, 327, 334, 361, 367, 384, 413, 425, 444, 461, 481, 521, 562, 579, 595, 603, 636, 640, 665, 685, 693, 751, 765, 771, 832, 858, 882, 932, 961, 1002, 1049, 1088, 1132, 1132, 1141, 1154, 1180, 1216, 1282, 1310, 1323, 1331, 1390, 1395, 1440, 1445, 1457, 1478, 1490, 1496, 1508, 1513, 1524, 1538, 1546, 1573, 1720, 2279, 2290, 3036, 3040, 3097, 3102, 3174, 3176, 3524, 3813
Zero-point energy: 527 kJ/mol
Entropy at 298.15 K (vibrations below 60 cm^-1 counted as 60): 679.8 J/(mol K)
Rotational constants (GHz): 0.436, 0.088, 0.076